Calculated reaction thermochemistry (isolated molecules, 298.15 K, from a machine-learned potential, ±0.03 eV)

reaction: type | ΔH (eV) | Gibbs energy of reaction (eV)
C1NC2SCCC2S1 + chlorine, ClCl -> ClC12NCSC1CCS2 + hydrogen chloride, Cl: chlorination of a saturated carbon | -1.317 | -1.285
C1NC2SCCC2S1 + hydrogen peroxide, OO -> O=S1CCC2SCNC21 + water, O: oxidation of the sulfur atom with hydrogen peroxide | -2.142 | -2.091
C1NC2SCCC2S1 + hydrogen peroxide, OO -> O=S1CNC2SCCC21 + water, O: oxidation of the sulfur atom with hydrogen peroxide | -2.237 | -2.165
C1NC2SCCC2S1 + chlorine, ClCl -> ClC12CCSC1NCS2 + hydrogen chloride, Cl: chlorination of a saturated carbon | -1.354 | -1.322
C1NCC2CCOC2N1 + chlorine, ClCl -> ClC1COC2NCNCC12 + hydrogen chloride, Cl: chlorination of a saturated carbon | -1.209 | -1.191
C1NCC2CCOC2N1 + chlorine, ClCl -> ClC1NCNC2OCCC12 + hydrogen chloride, Cl: chlorination of a saturated carbon | -1.474 | -1.453
C1NCC2OCCC2N1 + chlorine, ClCl -> ClC1CC2NCNCC2O1 + hydrogen chloride, Cl: chlorination of a saturated carbon | -1.475 | -1.456
C1NCC2OCCC2N1 + chlorine, ClCl -> ClC1NCNC2CCOC12 + hydrogen chloride, Cl: chlorination of a saturated carbon | -1.315 | -1.306
C1NCC2SCCC2N1 + chlorine, ClCl -> ClC12CNCNC1CCS2 + hydrogen chloride, Cl: chlorination of a saturated carbon | -1.402 | -1.370
C1NCC2SCCC2N1 + chlorine, ClCl -> ClC1NCNC2CCSC12 + hydrogen chloride, Cl: chlorination of a saturated carbon | -1.253 | -1.237
C1NCC2SCCC2N1 + hydrogen peroxide, OO -> O=S1CCC2NCNCC21 + water, O: oxidation of the sulfur atom with hydrogen peroxide | -2.102 | -2.061
C1NCC2SCSC2O1 + chlorine, ClCl -> ClC1NCC2SCSC2O1 + hydrogen chloride, Cl: chlorination of a saturated carbon | -1.387 | -1.360
C1NCC2SCSC2O1 + chlorine, ClCl -> ClC1SC2CNCOC2S1 + hydrogen chloride, Cl: chlorination of a saturated carbon | -1.111 | -1.092
C1NCC2SCSC2O1 + hydrogen peroxide, OO -> O=S1CSC2CNCOC21 + water, O: oxidation of the sulfur atom with hydrogen peroxide | -2.199 | -2.136
C1NCC2SCSC2O1 + hydrogen peroxide, OO -> O=S1CSC2OCNCC21 + water, O: oxidation of the sulfur atom with hydrogen peroxide | -2.032 | -1.992
C1NCc2nnoc2N1 + chlorine, ClCl -> ClC1NCc2nnoc2N1 + hydrogen chloride, Cl: chlorination of a saturated carbon | -1.454 | -1.430
C1Nc2[nH]nnc21 + chlorine, ClCl -> ClC1Nc2[nH]nnc21 + hydrogen chloride, Cl: chlorination of a saturated carbon | -1.273 | -1.253
C1Nc2nnsc2N1 + chlorine, ClCl -> ClC1Nc2nnsc2N1 + hydrogen chloride, Cl: chlorination of a saturated carbon | -1.643 | -1.625
C1OC2CCC2CS1 + chlorine, ClCl -> ClC1CC2CSCOC12 + hydrogen chloride, Cl: chlorination of a saturated carbon | -1.264 | -1.262
C1OC2CCC2CS1 + hydrogen, [H][H] -> CC1CSCOC1C: opening of the four-membered ring with hydrogen | -1.613 | -1.293
C1OC2CCC2CS1 + chlorine, ClCl -> ClC12CCC1CSCO2 + hydrogen chloride, Cl: chlorination of a saturated carbon | -1.591 | -1.560
C1OC2CCC2CS1 + hydrogen peroxide, OO -> O=S1COC2CCC2C1 + water, O: oxidation of the sulfur atom with hydrogen peroxide | -2.174 | -2.136
C1OC2CCC2O1 + chlorine, ClCl -> ClC1CC2OCOC12 + hydrogen chloride, Cl: chlorination of a saturated carbon | -1.272 | -1.240
C1OC2CCC2O1 + chlorine, ClCl -> ClC12CCC1OCO2 + hydrogen chloride, Cl: chlorination of a saturated carbon | -1.452 | -1.429
C1OC2CCC2O1 + hydrogen, [H][H] -> C1CCOCOC1: opening of the four-membered ring with hydrogen | -1.338 | -0.948
C1OC2CCSC2O1 + hydrogen peroxide, OO -> O=S1CCC2OCOC21 + water, O: oxidation of the sulfur atom with hydrogen peroxide | -2.140 | -2.089
C1OC2CCSC2O1 + chlorine, ClCl -> ClC1OC2CCSC2O1 + hydrogen chloride, Cl: chlorination of a saturated carbon | -1.476 | -1.451